Effects of one substituent (calculated, gas phase):

Length of the C-C bond

| substituent | molecule | length of the C-C bond (Å) |
| --- | --- | --- |
| H | N=CCS | 1.492 |
| 2-thienyl | N=C(CS)c1cccs1 | 1.504 |
| hydroxy | N=C(O)CS | 1.507 |
| methoxy | COC(=N)CS | 1.511 |
| difluoromethyl | N=C(CS)C(F)F | 1.511 |
| cyclopropyl | N=C(CS)C1CC1 | 1.517 |
| trimethylsilyl | C[Si](C)(C)C(=N)CS | 1.522 |

Length of the C-N bond

| substituent | molecule | length of the C-N bond (Å) |
| --- | --- | --- |
| trifluoromethyl | O=S(=O)(CCc1ccccc1)NCC(F)(F)F | 1.437 |
| carboxy | O=C(O)CNS(=O)(=O)CCc1ccccc1 | 1.442 |
| dimethylamino | CN(C)CNS(=O)(=O)CCc1ccccc1 | 1.442 |
| methoxy | COCNS(=O)(=O)CCc1ccccc1 | 1.453 |
| aminomethyl | NCCNS(=O)(=O)CCc1ccccc1 | 1.460 |
| methyl | CCNS(=O)(=O)CCc1ccccc1 | 1.462 |
| H | CNS(=O)(=O)CCc1ccccc1 | 1.462 |
| vinyl | C=CCNS(=O)(=O)CCc1ccccc1 | 1.463 |

Length of the C=O bond

| substituent | molecule | length of the C=O bond (Å) |
| --- | --- | --- |
| amino | NCC(=O)COS(=O)(=O)O | 1.207 |
| aminomethyl | NCCC(=O)COS(=O)(=O)O | 1.208 |
| carbamoyl | NC(=O)CC(=O)COS(=O)(=O)O | 1.208 |
| trifluoromethyl | O=C(COS(=O)(=O)O)CC(F)(F)F | 1.211 |
| formyl | O=CCC(=O)COS(=O)(=O)O | 1.212 |
| H | CC(=O)COS(=O)(=O)O | 1.214 |
| methyl | CCC(=O)COS(=O)(=O)O | 1.214 |